## Conformers, calculated (gas phase, atoms numbered as in the SMILES, hydrogens last, ±0.4 kJ/mol)

### N=C(CCl)c1ccc(F)cc1

{"conformer": "1", "shape": "N1-C2-C3-Cl4 0°; N1-C2-C5-C6 0°", "energy_above_the_lowest_kj_per_mol": 0.0}
{"conformer": "2", "shape": "N1-C2-C3-Cl4 -108°; N1-C2-C5-C6 1°", "energy_above_the_lowest_kj_per_mol": 6.6}
{"conformer": "3", "shape": "N1-C2-C3-Cl4 124°; N1-C2-C5-C6 150°", "energy_above_the_lowest_kj_per_mol": 7.6}
{"conformer": "4", "shape": "N1-C2-C3-Cl4 -98°; N1-C2-C5-C6 158°", "energy_above_the_lowest_kj_per_mol": 9.7}

### N=C(CF)B(O)O

{"conformer": "1", "shape": "N1-C2-C3-F4 -150°; N1-C2-B5-O6 171°; C2-B5-O6-H11 -4°; C2-B5-O7-H12 178°", "energy_above_the_lowest_kj_per_mol": 0.0}
{"conformer": "2", "shape": "N1-C2-C3-F4 -133°; N1-C2-B5-O6 -138°; C2-B5-O6-H11 179°; C2-B5-O7-H12 8°", "energy_above_the_lowest_kj_per_mol": 16.4}
{"conformer": "3", "shape": "N1-C2-C3-F4 -1°; N1-C2-B5-O6 -161°; C2-B5-O6-H11 -180°; C2-B5-O7-H12 5°", "energy_above_the_lowest_kj_per_mol": 22.8}
{"conformer": "4", "shape": "N1-C2-C3-F4 0°; N1-C2-B5-O6 -1°; C2-B5-O6-H11 180°; C2-B5-O7-H12 180°", "energy_above_the_lowest_kj_per_mol": 28.2}